Distorted molecules: calculated positions (bohr) and forces (hartree/bohr, ±0.00018); atoms in the order of the SMILES, hydrogens last

## C#CC(=N)C[S@](C)=O

Energy above the relaxed shape: 0.0585 hartree

Positions:
C1 -0.110 -5.515 -2.843
C2 0.199 -4.122 -1.051
C3 0.591 -1.860 0.560
N4 2.814 -1.568 1.658
C5 -1.394 -0.300 1.062
S6 -1.743 2.086 -1.147
C7 0.807 4.356 0.099
O8 -4.158 3.453 -0.438
H9 -0.266 -6.940 -4.365
H10 4.362 -2.787 1.152
H11 -3.276 -1.448 1.220
H12 -1.174 0.502 2.992
H13 0.878 5.775 -1.185
H14 2.351 3.245 0.267
H15 0.253 4.634 1.903

Forces:
C1 0.0000 -0.0226 -0.0149
C2 -0.0009 0.0280 -0.0072
C3 0.1289 -0.1109 -0.0080
N4 -0.0047 0.0019 -0.0176
C5 -0.0971 0.0179 0.0742
S6 -0.0203 0.0679 -0.0082
C7 -0.0476 -0.0671 -0.0259
O8 0.0186 -0.0170 -0.0103
H9 0.0010 0.0198 0.0221
H10 -0.0443 0.0149 0.0030
H11 0.0309 0.0247 -0.0128
H12 -0.0002 0.0021 -0.0126
H13 0.0024 0.0450 -0.0311
H14 0.0602 -0.0305 -0.0055
H15 -0.0269 0.0258 0.0548

## C#CC[C@H]1C[C@H]1/C=C/CN

Energy above the relaxed shape: 0.0096 hartree

Positions:
C1 2.863 1.843 5.633
C2 1.822 0.128 4.552
C3 0.596 -1.927 3.218
C4 2.318 -2.943 1.181
C5 1.172 -4.222 -1.026
C6 2.396 -1.800 -1.411
C7 1.017 0.541 -1.819
C8 -1.347 0.779 -2.605
C9 -2.731 3.221 -3.020
N10 -4.781 3.429 -1.177
H11 3.676 3.376 6.591
H12 -1.133 -1.270 2.340
H13 0.126 -3.448 4.498
H14 4.070 -3.795 1.880
H15 -0.901 -4.287 -1.159
H16 2.014 -5.917 -1.903
H17 4.315 -1.871 -2.277
H18 2.149 2.333 -1.614
H19 -2.507 -0.906 -2.955
H20 -3.597 3.299 -4.863
H21 -1.284 4.792 -2.838
H22 -5.774 4.953 -1.539
H23 -4.141 3.524 0.619

Forces:
C1 -0.0060 -0.0073 -0.0050
C2 0.0002 0.0079 0.0078
C3 0.0083 -0.0017 -0.0105
C4 0.0123 -0.0186 0.0148
C5 -0.0290 -0.0415 -0.0197
C6 0.0382 0.0169 -0.0048
C7 0.0157 0.0381 -0.0118
C8 -0.0231 -0.0094 -0.0094
C9 0.0256 0.0126 0.0223
N10 0.0096 -0.0217 0.0004
H11 0.0054 0.0070 0.0045
H12 -0.0048 0.0022 0.0004
H13 -0.0024 -0.0032 0.0052
H14 -0.0061 0.0071 -0.0021
H15 0.0104 0.0021 0.0036
H16 -0.0019 0.0118 0.0104
H17 -0.0184 0.0028 0.0064
H18 -0.0120 -0.0198 0.0015
H19 0.0056 0.0048 0.0028
H20 0.0006 -0.0007 -0.0075
H21 -0.0152 -0.0124 -0.0057
H22 -0.0159 0.0219 -0.0018
H23 0.0028 0.0011 -0.0016

## O=[N+]([O-])[C@H]1CCC=C1c1ccc(F)cc1

Energy above the relaxed shape: 0.0368 hartree

Positions:
O1 3.592 -2.650 -3.244
N2 3.467 -2.845 -1.230
O3 3.572 -4.846 -0.076
C4 3.177 -0.440 0.304
C5 5.236 1.444 -0.456
C6 3.996 3.196 -2.408
C7 1.234 2.842 -1.901
C8 0.737 0.870 -0.384
C9 -1.733 -0.027 0.504
C10 -3.904 1.461 0.201
C11 -6.245 0.631 1.025
C12 -6.409 -1.717 2.172
F13 -8.674 -2.526 2.976
C14 -4.321 -3.238 2.521
C15 -1.982 -2.377 1.684
H16 3.289 -1.079 2.250
H17 5.739 2.515 1.227
H18 6.927 0.503 -1.145
H19 4.449 2.628 -4.339
H20 4.592 5.155 -2.182
H21 -0.195 4.038 -2.736
H22 -3.758 3.304 -0.665
H23 -7.923 1.771 0.805
H24 -4.524 -5.056 3.424
H25 -0.352 -3.582 1.941

Forces:
O1 0.0192 0.0334 -0.3178
N2 -0.0180 -0.0176 0.2775
O3 -0.0002 -0.0194 0.0254
C4 -0.0014 0.0025 0.0157
C5 -0.0009 -0.0009 -0.0001
C6 0.0005 0.0005 -0.0005
C7 -0.0008 -0.0003 0.0000
C8 0.0013 -0.0008 -0.0001
C9 -0.0011 0.0003 -0.0001
C10 0.0005 -0.0003 0.0001
C11 0.0002 -0.0003 0.0001
C12 -0.0003 0.0003 0.0000
F13 -0.0001 0.0000 0.0000
C14 -0.0001 0.0000 -0.0001
C15 0.0006 -0.0004 0.0001
H16 -0.0004 0.0021 0.0006
H17 0.0002 -0.0001 -0.0002
H18 0.0006 0.0001 -0.0001
H19 0.0001 0.0005 0.0000
H20 0.0000 -0.0002 -0.0003
H21 0.0000 0.0002 -0.0001
H22 -0.0001 0.0002 -0.0001
H23 -0.0002 0.0000 0.0000
H24 0.0000 0.0001 -0.0001
H25 0.0003 0.0001 -0.0001